Electron affinities of radicals, computed (isolated molecules, 298.15 K, ±2 kJ/mol)

| radical | anion | electron affinity (kJ/mol) |
| --- | --- | --- |
| CC(=O)Nc1cc([S])n[nH]1 | CC(=O)Nc1cc([S-])n[nH]1 | 218.1 |
| [CH2]C(=O)Nc1cc(S)n[nH]1 | [CH2-]C(=O)Nc1cc(S)n[nH]1 | 230.7 |
| CC(=O)NC1=CC(S)=N[N]1 | CC(=O)Nc1cc(S)n[n-]1 | 274.7 |
| CC(=O)[N]c1cc(S)n[nH]1 | CC(=O)[N-]c1cc(S)n[nH]1 | 296.2 |